Computed electron affinities of radicals (isolated molecules, 298.15 K, ±0.5 kcal/mol)

radical,anion,electron affinity (kcal/mol)
[C]#CCNC(=O)C(CC)CF,[C-]#CCNC(=O)C(CC)CF,79.9
C#CC[N]C(=O)C(CC)CF,C#CC[N-]C(=O)C(CC)CF,75.2
C#CCNC(=O)[C](CC)CF,C#CCNC(=O)[C-](CC)CF,45.5
[O]CCC(Cc1ccccc1)=NO,[O-]CCC(Cc1ccccc1)=NO,55.1
[O]N=C(CCO)Cc1ccccc1,[O-]N=C(CCO)Cc1ccccc1,51.7
O=C(O)[CH]Nc1cccc(S)c1,O=C(O)[CH-]Nc1cccc(S)c1,37.0
O=C(O)C[N]c1cccc(S)c1,O=C(O)C[N-]c1cccc(S)c1,62.1
O=C(O)CNc1cccc([S])c1,O=C(O)CNc1cccc([S-])c1,59.8
CC(C)(C)C1=CC(C=O)=N[N]1,CC(C)(C)c1cc(C=O)n[n-]1,82.1